# Geometry (computed, gas phase, Å, at the energy minimum)

19
C6H10O3
O 1.852 -1.795 -0.491
H 0.888 -1.840 -0.577
H -0.328 0.039 2.573
C 0.127 0.119 1.594
O -0.917 -1.169 -0.740
C -2.445 0.567 -1.267
H -2.199 1.586 -1.566
C -1.305 -0.046 -0.500
O 1.875 0.519 -0.666
H -2.680 -0.038 -2.137
C -0.681 0.843 0.561
H -3.319 0.623 -0.617
H 1.735 -1.004 2.273
C 1.312 -0.473 1.430
H -0.062 1.551 0.006
H -1.480 1.417 1.030
H 2.320 0.329 -1.495
H 3.184 -0.635 0.419
C 2.122 -0.593 0.170
SMILES: CC(=O)C/C=C\C(O)O

28
C12H14O2
H -1.295 -1.446 -4.755
C 0.714 1.001 -0.160
C 1.010 0.016 3.261
C -2.237 -1.852 -1.529
H -2.554 -3.010 -3.311
H 0.699 2.926 -1.772
H -1.751 -0.509 0.072
C -0.820 -0.096 -3.158
H 1.551 0.426 -0.546
C -0.948 0.174 -1.800
H 2.702 0.075 4.580
C -0.323 1.396 -1.167
O -0.188 -0.107 3.381
C 1.984 -0.650 4.198
C -1.659 -0.712 -0.988
O 0.247 2.195 -2.198
H -0.274 0.591 -3.785
H 2.549 -1.406 3.651
C -2.107 -2.122 -2.889
H 2.442 0.304 1.697
H -1.111 1.959 -0.653
H 2.085 1.724 2.652
H -2.787 -2.530 -0.891
H 1.449 -1.118 5.018
C -1.399 -1.243 -3.698
C 1.624 0.862 2.158
H -0.231 1.852 1.498
C 0.628 1.298 1.136
SMILES: CC(=O)C/C=C/[C@@H](O)c1ccccc1

28
C12H14O2
C 0.830 2.988 -0.833
C -0.364 2.198 -1.351
C -1.047 -3.625 -0.188
H 1.224 1.220 1.481
C -1.021 0.657 0.537
C -0.615 -4.341 0.925
H 0.069 1.386 -1.944
O 1.299 2.811 0.270
H 1.547 3.534 -2.776
H 0.790 0.005 -0.389
C 0.399 -2.337 1.810
H 2.379 4.339 -1.415
H -1.101 -1.713 -1.159
H 0.963 -1.829 2.578
C 0.106 -3.694 1.920
C 0.253 -0.143 0.555
C -1.281 1.676 -0.285
C 1.425 3.983 -1.791
H -2.214 2.211 -0.158
H 0.444 -4.244 2.787
H -1.608 -4.120 -0.968
H -0.910 2.823 -2.058
H -1.744 0.395 1.300
H 0.738 4.823 -1.902
O 1.068 0.280 1.634
C -0.032 -1.618 0.701
C -0.758 -2.271 -0.296
H -0.840 -5.394 1.013
SMILES: CC(=O)C/C=C\[C@@H](O)c1ccccc1

25
C10H12O3
C -1.058 0.178 0.704
C -1.327 -0.304 -1.756
H -2.101 -0.764 -2.370
H -0.345 1.759 -4.383
O 0.822 1.663 0.769
H 2.019 1.067 3.122
C 1.767 0.043 2.915
H -1.956 1.016 -4.260
C 2.089 -1.129 3.677
H 1.539 -3.235 3.177
C -0.909 0.931 -3.966
H 2.642 -1.180 4.598
C 1.559 -2.175 3.004
H 0.834 -0.144 -0.238
O -0.352 1.887 -1.865
C 0.441 0.302 0.683
H -2.897 -0.078 -0.229
H 0.432 2.081 -0.008
H -0.541 -0.017 -4.358
H -0.483 -1.001 -1.771
C -1.822 -0.073 -0.359
H -1.526 0.368 1.663
C -0.823 0.946 -2.465
C 1.068 -0.393 1.841
O 0.927 -1.747 1.874
SMILES: CC(=O)C/C=C\[C@@H](O)c1ccco1

21
C6H10N2O3
C 1.109 -0.162 -0.251
O -2.722 -1.736 -0.554
C -2.282 -1.337 0.515
H -1.694 -0.250 -1.756
C 2.986 1.395 -0.325
O -0.868 0.188 -1.518
H 1.069 1.549 -1.462
N 3.414 2.541 -0.918
C 1.628 0.957 -0.749
H -3.973 -0.753 1.650
C -0.245 -0.677 -0.608
H -3.425 -2.397 1.946
H 4.338 2.870 -0.708
O 3.658 0.792 0.492
N -1.021 -0.837 0.610
H 2.879 2.994 -1.632
H 1.690 -0.740 0.457
H -0.158 -1.673 -1.051
C -3.091 -1.375 1.782
H -0.758 -0.313 1.426
H -2.534 -1.034 2.652
SMILES: CC(=O)N[C@@H](O)/C=C/C(N)=O

24
C8H13NO2
H 1.486 1.102 3.000
C 0.220 -1.293 -1.431
H -1.363 -0.543 -0.133
O 1.410 2.118 -1.511
H -1.884 -2.882 -2.082
H 1.365 0.262 0.890
H -0.039 1.950 3.305
H 0.552 -2.191 -1.944
C -1.286 -2.744 0.048
H -1.766 -2.706 1.013
C 0.949 -0.182 -1.561
H 1.124 2.949 -1.113
C -1.019 -1.428 -0.648
H -3.115 -2.072 -1.013
H 1.844 -0.176 -2.166
C -2.088 -2.366 -1.156
C 0.617 1.127 -0.910
N 0.857 1.047 0.523
H -0.438 1.381 -1.037
H -0.540 -3.517 -0.063
H 1.442 2.877 3.102
O 0.152 3.161 0.820
C 0.907 1.993 2.768
C 0.612 2.132 1.298
SMILES: CC(=O)N[C@@H](O)/C=C\C1CC1